Relaxed molecules, computed positions (Å). Atoms in the order of the SMILES, hydrogens last

C1: at (2.276, 3.852, 1.835)
C2: at (1.871, 2.924, 1.178)
C3: at (1.359, 1.787, 0.414)
C4: at (1.758, 0.460, 1.071)
C5: at (1.214, -0.725, 0.283)
C6: at (-0.301, -0.647, 0.121)
C7: at (-0.807, -1.833, -0.671)
O8: at (-2.215, -1.796, -0.726)
C9: at (-2.732, -2.876, -1.466)
C10: at (-0.696, 0.675, -0.529)
C11: at (-0.164, 1.866, 0.257)
H12: at (2.635, 4.672, 2.406)
H13: at (1.807, 1.820, -0.584)
H14: at (2.843, 0.404, 1.155)
H15: at (1.356, 0.444, 2.087)
H16: at (1.493, -1.658, 0.779)
H17: at (1.677, -0.743, -0.709)
H18: at (-0.759, -0.693, 1.115)
H19: at (-0.475, -2.771, -0.204)
H20: at (-0.391, -1.806, -1.688)
H21: at (-2.369, -2.857, -2.498)
H22: at (-2.452, -3.833, -1.016)
H23: at (-3.815, -2.784, -1.465)
H24: at (-0.288, 0.698, -1.547)
H25: at (-1.780, 0.732, -0.619)
H26: at (-0.433, 2.803, -0.232)
H27: at (-0.614, 1.885, 1.253)

SMILES: C#C[C@H]1CC[C@H](COC)CC1

N1: at (-1.552, -0.055, 2.532)
C2: at (-0.567, -0.318, 1.989)
C3: at (0.670, -0.637, 1.275)
C4: at (0.639, -0.216, -0.169)
C5: at (-0.430, 0.308, -0.776)
N6: at (-0.517, 0.614, -2.128)
H7: at (0.837, -1.712, 1.365)
H8: at (1.491, -0.149, 1.802)
H9: at (1.553, -0.383, -0.724)
H10: at (-1.346, 0.468, -0.222)
H11: at (0.365, 0.711, -2.602)
H12: at (-1.143, 1.370, -2.345)

SMILES: N#CC/C=C/N

C1: at (-0.356, -0.345, -3.223)
S2: at (-1.335, -0.776, -1.782)
O3: at (-1.094, -2.218, -1.524)
C4: at (-0.338, 0.113, -0.595)
C5: at (0.943, -0.512, -0.128)
C6: at (-0.246, -0.482, 0.785)
C7: at (-0.313, 0.409, 1.966)
C8: at (0.761, 0.888, 2.597)
S9: at (0.784, 1.952, 3.987)
H10: at (-0.801, -0.851, -4.076)
H11: at (-0.386, 0.733, -3.368)
H12: at (0.663, -0.692, -3.062)
H13: at (-0.402, 1.190, -0.684)
H14: at (1.190, -1.476, -0.550)
H15: at (1.771, 0.154, 0.061)
H16: at (-0.753, -1.436, 0.877)
H17: at (-1.305, 0.667, 2.322)
H18: at (1.758, 0.623, 2.269)
H19: at (-0.541, 2.058, 4.126)

SMILES: C[S@@](=O)[C@@H]1C[C@H]1/C=C/S

O1: at (1.380, 0.144, 0.712)
C2: at (0.430, 0.220, -0.042)
C3: at (0.313, 1.356, -1.037)
O4: at (1.447, 2.168, -0.979)
N5: at (-0.575, -0.704, -0.073)
C6: at (-0.676, -1.703, 0.930)
Cl7: at (-1.645, -1.163, 2.351)
H8: at (0.193, 0.942, -2.042)
H9: at (-0.589, 1.930, -0.800)
H10: at (1.979, 1.817, -0.253)
H11: at (-1.396, -0.490, -0.611)
H12: at (-1.173, -2.585, 0.546)
H13: at (0.316, -1.932, 1.300)

SMILES: O=C(CO)NCCl

F1: at (0.731, -1.718, 1.610)
C2: at (0.823, -0.552, 0.959)
C3: at (1.369, 0.561, 1.434)
C4: at (1.223, 1.666, 0.424)
C5: at (0.769, 0.927, -0.858)
C6: at (0.197, -0.428, -0.396)
C7: at (-1.304, -0.430, -0.295)
C8: at (-2.079, -1.655, -0.462)
O9: at (-2.009, -0.681, -1.511)
H10: at (1.812, 0.666, 2.411)
H11: at (0.481, 2.396, 0.757)
H12: at (2.152, 2.212, 0.264)
H13: at (0.044, 1.493, -1.440)
H14: at (1.634, 0.748, -1.492)
H15: at (0.491, -1.246, -1.057)
H16: at (-1.731, 0.369, 0.305)
H17: at (-1.556, -2.580, -0.664)
H18: at (-3.049, -1.748, 0.010)

SMILES: FC1=CCC[C@@H]1[C@@H]1CO1

C1: at (0.043, 1.710, 2.870)
S2: at (0.728, 1.301, 1.268)
O3: at (1.569, 0.080, 1.494)
C4: at (-0.815, 0.723, 0.535)
C5: at (-0.635, 0.168, -0.881)
O6: at (-0.119, 1.159, -1.732)
C7: at (0.244, -1.098, -0.924)
O8: at (1.600, -0.767, -1.060)
C9: at (-0.114, -1.985, -2.104)
F10: at (0.063, -1.380, -3.276)
F11: at (0.614, -3.098, -2.105)
F12: at (-1.404, -2.350, -2.027)
H13: at (-0.418, 0.820, 3.293)
H14: at (0.875, 2.035, 3.489)
H15: at (-0.677, 2.518, 2.757)
H16: at (-1.471, 1.594, 0.486)
H17: at (-1.240, -0.026, 1.207)
H18: at (-1.636, -0.093, -1.234)
H19: at (0.815, 0.944, -1.864)
H20: at (0.064, -1.703, -0.033)
H21: at (1.912, -0.553, -0.161)

SMILES: C[S@@](=O)C[C@@H](O)[C@H](O)C(F)(F)F

C1: at (2.315, -1.407, -1.284)
C2: at (1.507, -0.514, -0.398)
O3: at (1.768, 0.619, -0.099)
O4: at (0.398, -1.155, 0.049)
C5: at (-0.506, -0.321, 0.739)
C6: at (-1.231, 0.602, -0.237)
O7: at (-1.073, 0.513, -1.436)
C8: at (-2.136, 1.581, 0.334)
N9: at (-2.264, 1.668, 1.636)
N10: at (-2.356, 1.722, 2.762)
H11: at (2.433, -2.387, -0.828)
H12: at (3.280, -0.952, -1.474)
H13: at (1.777, -1.535, -2.221)
H14: at (-1.224, -0.982, 1.222)
H15: at (0.011, 0.271, 1.496)
H16: at (-2.704, 2.276, -0.259)

SMILES: CC(=O)OCC(=O)C=[N+]=[N-]

C1: at (3.377, 2.664, -2.687)
C2: at (2.433, 2.360, -1.552)
O3: at (1.888, 3.239, -0.923)
C4: at (2.226, 0.893, -1.235)
C5: at (1.094, 0.607, -0.261)
C6: at (-0.269, 0.891, -0.888)
C7: at (-1.406, 0.584, 0.083)
C8: at (-1.321, -0.851, 0.554)
O9: at (-2.390, -1.047, 1.505)
C10: at (-2.803, -2.313, 1.681)
C11: at (-3.904, -2.379, 2.699)
O12: at (-2.346, -3.260, 1.091)
C13: at (0.019, -1.146, 1.201)
C14: at (1.153, -0.837, 0.231)
H15: at (2.947, 2.304, -3.624)
H16: at (3.549, 3.734, -2.751)
H17: at (4.321, 2.139, -2.544)
H18: at (2.080, 0.348, -2.172)
H19: at (3.179, 0.530, -0.831)
H20: at (1.214, 1.273, 0.599)
H21: at (-0.380, 0.271, -1.785)
H22: at (-0.325, 1.933, -1.204)
H23: at (-2.374, 0.760, -0.387)
H24: at (-1.339, 1.245, 0.950)
H25: at (-1.483, -1.537, -0.279)
H26: at (-4.231, -3.406, 2.810)
H27: at (-4.734, -1.751, 2.384)
H28: at (-3.543, -1.995, 3.651)
H29: at (0.051, -2.190, 1.515)
H30: at (0.113, -0.523, 2.094)
H31: at (1.090, -1.512, -0.630)
H32: at (2.114, -1.031, 0.711)

SMILES: CC(=O)C[C@H]1CC[C@H](OC(C)=O)CC1